## Conformers, calculated (isolated molecules, atoms numbered as in the SMILES, hydrogens last, from a machine-learned potential, ±0.4 kJ/mol)

### O=C1O[C@@H](CO)C[C@@H]1C1CC1

conformer: shape | relative energy (kJ/mol)
1: O3-C4-C5-O6 60°; C4-C5-O6-H15 -63°; C7-C8-C9-C10 -158° | 0.00
2: O3-C4-C5-O6 63°; C4-C5-O6-H15 -77°; C7-C8-C9-C10 87° | 2.89
3: O3-C4-C5-O6 -63°; C4-C5-O6-H15 58°; C7-C8-C9-C10 93° | 3.38
4: O3-C4-C5-O6 60°; C4-C5-O6-H15 -63°; C7-C8-C9-C10 -24° | 4.08
5: O3-C4-C5-O6 -57°; C4-C5-O6-H15 52°; C7-C8-C9-C10 158° | 4.23

### C=C[C@@H]1C[C@@H]2[C@@H](C[C@@H](C#Cc3ccccc3)N2[C@@H](O)Cl)N1

1: C1-C2-C3-C4 -9°; C8-N17-C18-O19 -36°; N17-C18-O19-H39 75° | 0.00
2: C1-C2-C3-C4 129°; C8-N17-C18-O19 -36°; N17-C18-O19-H39 75° | 0.03
3: C1-C2-C3-C4 -8°; C8-N17-C18-O19 -37°; N17-C18-O19-H39 76° | 0.14
4: C1-C2-C3-C4 129°; C8-N17-C18-O19 -36°; N17-C18-O19-H39 75° | 0.32
5: C1-C2-C3-C4 -9°; C8-N17-C18-O19 -177°; N17-C18-O19-H39 55° | 2.43

### C=C[C@@H]1C[C@@H]2[C@@H](C[C@H](C#Cc3ccccc3)N2[C@@H](O)Cl)N1

1: C1-C2-C3-C4 -3°; C8-N17-C18-O19 -68°; N17-C18-O19-H39 46° | 0.00
2: C1-C2-C3-C4 -127°; C8-N17-C18-O19 -67°; N17-C18-O19-H39 42° | 0.13
3: C1-C2-C3-C4 114°; C8-N17-C18-O19 -67°; N17-C18-O19-H39 40° | 0.21
4: C1-C2-C3-C4 115°; C8-N17-C18-O19 -66°; N17-C18-O19-H39 41° | 0.53
5: C1-C2-C3-C4 113°; C8-N17-C18-O19 -65°; N17-C18-O19-H39 38° | 1.59

### CO[C@@H]1C=CCC[C@@H]1S

1: C1-O2-C3-C4 -70°; C7-C8-S9-H21 -71° | 0.00
2: C1-O2-C3-C4 -169°; C7-C8-S9-H21 -146° | 2.10
3: C1-O2-C3-C4 -71°; C7-C8-S9-H21 82° | 5.45
4: C1-O2-C3-C4 -79°; C7-C8-S9-H21 -172° | 6.23
5: C1-O2-C3-C4 59°; C7-C8-S9-H21 -104° | 10.64